# Tautomeric equilibria, computed (gas phase, 298.15 K, ±0.02 eV)

tautomer A: tautomer B; ΔH (A to B) (eV); ΔG (A to B) (eV)
- CC(O)=NCOC(=O)C(N)C#N: CC(=O)NCOC(=O)C(N)C#N; -0.597; -0.650
- CC(O)=NCOC(O)=C(N)C#N: CC(=O)NCOC(=O)C(N)C#N; -1.184; -1.234
- C=C(O)NCOC(O)=C(N)C#N: CC(=O)NCOC(=O)C(N)C#N; -1.883; -1.900
- CC(=O)NCOC(O)=C(N)C#N: CC(=O)NCOC(=O)C(N)C#N; -0.556; -0.585